Calculated vibrations (isolated molecules, harmonic)

**C[C@H](CN)C(F)(F)F, C4H8F3N**

Frequencies (harmonic, cm-1): 74, 102, 188, 209, 234, 281, 311, 366, 407, 459, 563, 579, 678, 807, 851, 895, 943, 1033, 1081, 1086, 1160, 1176, 1214, 1236, 1297, 1322, 1373, 1402, 1417, 1445, 1511, 1515, 1526, 1668, 3004, 3051, 3078, 3106, 3131, 3142, 3518, 3601
Zero-point energy: 80.1 kcal/mol
Entropy at 298.15 K (vibrations below 60 cm^-1 counted as 60): 379.5 J/(mol K)
Rotational constants (GHz): 3.193, 1.422, 1.228

**C[Si](C)(C)[C@]1(Cl)C[C@H]1C(F)(F)CO[C@@H](C#N)C(N)=O, C11H17ClF2N2O2Si**

Frequencies (harmonic, cm-1): 20, 31, 40, 50, 54, 62, 94, 109, 131, 146, 150, 157, 161, 173, 179, 193, 198, 214, 224, 244, 266, 274, 291, 320, 338, 351, 380, 402, 432, 458, 503, 521, 537, 588, 598, 617, 633, 654, 688, 702, 709, 721, 738, 766, 776, 790, 869, 873, 880, 896, 903, 936, 968, 983, 1000, 1028, 1078, 1098, 1118, 1145, 1164, 1168, 1212, 1235, 1286, 1288, 1292, 1298, 1304, 1325, 1368, 1392, 1414, 1444, 1457, 1461, 1463, 1467, 1474, 1481, 1491, 1498, 1638, 1783, 2285, 3027, 3029, 3029, 3049, 3065, 3104, 3110, 3113, 3120, 3121, 3122, 3143, 3153, 3170, 3238, 3594, 3728
Zero-point energy: 171.6 kcal/mol
Entropy at 298.15 K (vibrations below 60 cm^-1 counted as 60): 665.5 J/(mol K)
Rotational constants (GHz): 0.437, 0.234, 0.188